**Calculated deprotonation enthalpies (isolated molecules, 298.15 K, ±0.6 kcal/mol)**

CN(CCCO)c1cc2c(cc1B(O)O)C(CCO)CO2:

| ion formed | atom | deprotonation enthalpy (kcal/mol) |
| --- | --- | --- |
| CN(CCCO)c1cc2c(cc1B([O-])O)C(CCO)CO2 | O | 344.3 |
| CN(CCCO)c1cc2c(cc1B(O)O)C(CC[O-])CO2 | O | 365.1 |

OCc1cnc2cncnc2c1:

| ion formed | atom | deprotonation enthalpy (kcal/mol) |
| --- | --- | --- |
| [O-]Cc1cnc2cncnc2c1 | O | 356.2 |

COOc1ccc(OC(C)=O)cc1:

| ion formed | atom | deprotonation enthalpy (kcal/mol) |
| --- | --- | --- |
| [CH2-]C(=O)Oc1ccc(OOC)cc1 | C | 359.4 |